**Geometry, calculated (gas phase, Å, at the energy minimum)**

C[Si](C)(C)CC(=O)OC(=O)CCN, C8H17NO3Si:

Rotational constants (GHz): 1.056, 0.395, 0.340

30
C8H17NO3Si
C -0.7714 -0.9056 -1.5986
Si -2.0227 0.1639 -0.7237
C -3.4868 -0.8442 -0.1716
C -2.5525 1.5796 -1.8143
C -1.2159 0.9432 0.8131
C -0.8413 -0.0799 1.8152
O -1.4807 -0.4439 2.7512
O 0.3297 -0.8128 1.4939
C 1.5114 -0.1569 1.3966
O 1.6586 0.9915 1.7241
C 2.5797 -1.0638 0.8562
C 3.9095 -0.3539 0.6935
N 3.7950 0.6994 -0.3127
H 0.1294 -0.3417 -1.8477
H -0.4774 -1.7532 -0.9791
H -1.1881 -1.2967 -2.5281
H -4.2226 -0.2223 0.3393
H -3.9781 -1.3168 -1.0232
H -3.1838 -1.6307 0.5210
H -1.6955 2.1733 -2.1343
H -3.0540 1.2089 -2.7095
H -3.2459 2.2414 -1.2940
H -1.9362 1.6185 1.2730
H -0.3426 1.5110 0.4972
H 2.2324 -1.4447 -0.1053
H 2.6597 -1.9170 1.5317
H 4.2433 0.0118 1.6694
H 4.6432 -1.0796 0.3455
H 3.2916 1.4811 0.0863
H 4.7122 1.0402 -0.5653

COC(CCl)(CB(O)O)OC, C5H12BClO4:

Rotational constants (GHz): 1.253, 0.654, 0.575

23
C5H12BClO4
C 1.8965 0.8348 0.1363
O 1.4127 -0.3913 -0.3890
C 0.0407 -0.6374 -0.1948
C -0.0817 -2.0716 -0.7131
Cl -1.7703 -2.6064 -0.8378
C -0.4011 -0.5162 1.2573
B -0.6535 0.9267 1.8568
O -1.1776 1.9568 1.1421
O -0.3735 1.1142 3.1785
O -0.7479 0.2710 -0.9395
C -0.5550 0.2449 -2.3480
H 2.9191 0.9306 -0.2151
H 1.3086 1.6802 -0.2221
H 1.8959 0.8285 1.2277
H 0.4300 -2.7390 -0.0280
H 0.3676 -2.1556 -1.6973
H 0.3099 -1.0649 1.8760
H -1.3556 -1.0455 1.3424
H -1.2889 1.6772 0.2249
H -0.6188 1.9970 3.4642
H -1.0209 -0.6379 -2.7867
H 0.5054 0.2707 -2.5959
H -1.0414 1.1331 -2.7394

C=C/C=C(/C(C)=O)C(=O)CC(=O)O, C9H10O4:

Rotational constants (GHz): 1.098, 0.577, 0.478

23
C9H10O4
C 2.4198 -0.1348 -2.9295
C 1.3295 0.2353 -2.2427
C 0.8274 -0.5814 -1.1566
C -0.2526 -0.3535 -0.3758
C -0.6187 -1.3040 0.7071
C 0.3597 -2.3747 1.1156
O -1.7064 -1.2199 1.2500
C -1.1161 0.8539 -0.5722
O -1.3163 1.3108 -1.6790
C -1.7596 1.5311 0.6220
C -0.9037 1.6267 1.8521
O 0.2436 1.2758 1.9542
O -1.5826 2.1945 2.8641
H 2.8081 0.4701 -3.7350
H 2.9408 -1.0554 -2.7004
H 0.8046 1.1439 -2.4924
H 1.4206 -1.4634 -0.9438
H -0.0701 -2.9277 1.9442
H 1.3067 -1.9283 1.4159
H 0.5537 -3.0599 0.2908
H -2.6660 0.9886 0.8871
H -2.0501 2.5344 0.3131
H -0.9723 2.2379 3.6113